Calculated geometry and vibrations (gas phase, Å, at the energy minimum):

CCCCO[C@H]1CCC[C@H](/C=N/O)O1, C10H19NO3

Harmonic vibrations (cm^-1): 23, 39, 60, 71, 98, 116, 127, 156, 193, 218, 249, 262, 279, 315, 347, 404, 413, 420, 467, 474, 515, 587, 618, 737, 747, 815, 835, 877, 897, 907, 923, 950, 956, 976, 987, 1013, 1046, 1061, 1084, 1089, 1104, 1130, 1156, 1168, 1192, 1199, 1210, 1236, 1259, 1270, 1294, 1296, 1319, 1321, 1331, 1361, 1367, 1384, 1391, 1398, 1402, 1409, 1418, 1446, 1456, 1478, 1487, 1497, 1503, 1504, 1508, 1517, 1534, 1708, 2989, 3025, 3028, 3029, 3035, 3037, 3047, 3048, 3049, 3053, 3058, 3087, 3088, 3096, 3109, 3110, 3117, 3130, 3845
Zero-point energy: 7.909 eV
Entropy at 298.15 K (vibrations below 60 cm^-1 counted as 60): 522.1 J/(mol K)
Rotational constants (GHz): 0.741, 0.365, 0.268

33
CCCCO[C@H]1CCC[C@H](/C=N/O)O1 C10H19NO3
C -1.3655 3.7819 -2.7441
C -0.7728 3.2996 -1.4281
C -1.2162 1.8842 -1.0863
C -0.6061 1.3910 0.2042
O -1.1190 0.0929 0.4729
C -0.6268 -0.4619 1.6587
C -1.3666 -1.7626 1.8998
C -0.9784 -2.8038 0.8571
C 0.5391 -2.9401 0.8068
C 1.1746 -1.5744 0.5836
C 2.6621 -1.6330 0.6525
N 3.3330 -1.4291 -0.4084
O 4.7056 -1.5700 -0.1640
O 0.7731 -0.6585 1.6048
H -2.4550 3.7581 -2.7097
H -1.0590 4.8017 -2.9714
H -1.0467 3.1439 -3.5683
H 0.3178 3.3376 -1.4806
H -1.0676 3.9759 -0.6221
H -2.3043 1.8450 -1.0017
H -0.9354 1.2020 -1.8919
H -0.8619 2.0600 1.0352
H 0.4839 1.3544 0.1292
H -0.7605 0.2408 2.4865
H -2.4375 -1.5639 1.8835
H -1.1013 -2.1163 2.8976
H -1.3489 -2.4932 -0.1211
H -1.4398 -3.7630 1.0921
H 0.8497 -3.6120 0.0059
H 0.9111 -3.3487 1.7506
H 0.8840 -1.1884 -0.3970
H 3.1470 -1.8648 1.5977
H 5.0884 -1.3851 -1.0240

CCCCO[C@H]1CCC[C@H](/C=N\O)O1, C10H19NO3

Harmonic vibrations (cm^-1): 31, 42, 56, 81, 88, 136, 141, 183, 230, 255, 271, 292, 323, 349, 388, 393, 412, 457, 476, 499, 580, 586, 702, 710, 780, 817, 829, 859, 874, 880, 909, 915, 928, 960, 966, 1005, 1007, 1061, 1069, 1086, 1119, 1122, 1137, 1159, 1167, 1187, 1206, 1238, 1262, 1293, 1296, 1308, 1332, 1340, 1356, 1370, 1382, 1388, 1392, 1395, 1400, 1405, 1412, 1420, 1436, 1478, 1483, 1487, 1494, 1501, 1505, 1509, 1522, 1716, 3019, 3022, 3031, 3034, 3035, 3036, 3047, 3053, 3062, 3070, 3074, 3087, 3094, 3103, 3107, 3110, 3131, 3191, 3848
Zero-point energy: 7.935 eV
Entropy at 298.15 K (vibrations below 60 cm^-1 counted as 60): 507.1 J/(mol K)
Rotational constants (GHz): 0.737, 0.594, 0.431

33
CCCCO[C@H]1CCC[C@H](/C=N\O)O1 C10H19NO3
C -1.7114 1.4730 -1.4407
C -1.5890 2.5672 -0.3867
C -0.6115 2.2627 0.7462
C -1.0823 1.2084 1.7332
O -1.1298 -0.1118 1.1905
C -0.1322 -0.9643 1.6733
C -0.4631 -2.3758 1.2274
C -0.2641 -2.5427 -0.2739
C 1.1369 -2.0820 -0.6572
C 1.3362 -0.6539 -0.1662
C 2.7148 -0.1422 -0.4263
N 3.1497 0.3243 -1.5300
O 2.1412 0.3049 -2.5133
O 1.1565 -0.5658 1.2472
H -0.7474 1.2896 -1.9182
H -2.0520 0.5369 -1.0033
H -2.4151 1.7666 -2.2192
H -1.2715 3.4910 -0.8747
H -2.5720 2.7734 0.0462
H 0.3640 1.9791 0.3465
H -0.4550 3.1768 1.3259
H -0.4303 1.2094 2.6099
H -2.0968 1.4449 2.0624
H -0.0774 -0.8944 2.7628
H 0.2019 -3.0545 1.7648
H -1.4871 -2.6008 1.5221
H -0.4197 -3.5825 -0.5607
H -1.0016 -1.9420 -0.8095
H 1.2867 -2.1082 -1.7359
H 1.8887 -2.7241 -0.1914
H 0.6131 -0.0097 -0.6695
H 3.4356 -0.1617 0.3808
H 2.5841 0.7081 -3.2625

CCCCO[C@H]1CCC[C@@H](/C=N\O)O1, C10H19NO3

Harmonic vibrations (cm^-1): 20, 44, 63, 73, 105, 113, 127, 179, 220, 237, 255, 269, 279, 288, 380, 412, 420, 440, 492, 512, 552, 580, 611, 734, 751, 848, 852, 861, 871, 881, 916, 925, 940, 970, 980, 988, 1056, 1063, 1098, 1113, 1118, 1143, 1155, 1160, 1181, 1206, 1217, 1232, 1264, 1284, 1290, 1297, 1328, 1333, 1339, 1344, 1348, 1378, 1379, 1392, 1404, 1414, 1417, 1418, 1454, 1482, 1482, 1489, 1502, 1504, 1508, 1517, 1526, 1719, 2915, 2987, 2996, 3025, 3029, 3031, 3033, 3047, 3054, 3069, 3077, 3087, 3091, 3109, 3109, 3112, 3114, 3193, 3846
Zero-point energy: 7.914 eV
Entropy at 298.15 K (vibrations below 60 cm^-1 counted as 60): 515.7 J/(mol K)
Rotational constants (GHz): 1.532, 0.262, 0.233

33
CCCCO[C@H]1CCC[C@@H](/C=N\O)O1 C10H19NO3
C -3.8904 -0.5355 3.4974
C -3.0547 -0.1904 2.2738
C -2.1676 -1.3489 1.8412
C -1.3510 -1.0506 0.6058
O -0.4655 0.0240 0.9035
C 0.2318 0.4837 -0.1944
C 0.9953 1.7308 0.1856
C 1.8456 2.1983 -0.9913
C 2.7139 1.0563 -1.5064
C 1.8396 -0.1625 -1.7854
C 2.6434 -1.3603 -2.1761
N 3.1540 -1.5889 -3.3209
O 2.8564 -0.5466 -4.2192
O 1.1210 -0.5399 -0.6194
H -3.2516 -0.7935 4.3425
H -4.5373 -1.3908 3.2992
H -4.5222 0.2984 3.7995
H -3.7110 0.0856 1.4438
H -2.4295 0.6783 2.4800
H -1.4895 -1.6194 2.6539
H -2.7839 -2.2282 1.6347
H -2.0053 -0.7539 -0.2240
H -0.7768 -1.9232 0.2923
H -0.4611 0.6905 -1.0293
H 1.6235 1.4798 1.0418
H 0.2884 2.5000 0.4956
H 1.1928 2.5426 -1.7984
H 2.4633 3.0473 -0.7001
H 3.2382 1.3345 -2.4196
H 3.4577 0.7806 -0.7558
H 1.1369 0.0773 -2.5935
H 2.8299 -2.1184 -1.4269
H 3.2656 -0.8571 -5.0295

C=C(C)c1ccc(-c2ccc(N)cc2)[nH]1, C13H14N2

Harmonic vibrations (cm^-1): 34, 40, 72, 84, 147, 188, 198, 232, 262, 273, 347, 376, 394, 413, 428, 476, 505, 512, 528, 589, 624, 630, 648, 652, 672, 734, 742, 788, 826, 834, 845, 859, 866, 926, 948, 950, 969, 997, 1025, 1031, 1062, 1070, 1091, 1092, 1147, 1174, 1201, 1263, 1303, 1308, 1320, 1354, 1359, 1410, 1418, 1445, 1468, 1483, 1488, 1504, 1519, 1566, 1613, 1632, 1658, 1675, 1683, 3040, 3104, 3135, 3149, 3166, 3171, 3183, 3194, 3236, 3245, 3260, 3566, 3668, 3676
Zero-point energy: 6.556 eV
Entropy at 298.15 K (vibrations below 60 cm^-1 counted as 60): 485.6 J/(mol K)
Rotational constants (GHz): 2.009, 0.258, 0.231

29
C=C(C)c1ccc(-c2ccc(N)cc2)[nH]1 C13H14N2
C 2.0140 -3.3961 0.7172
C 2.4082 -2.2669 1.3256
C 3.5397 -2.2704 2.3127
C 1.7876 -0.9750 1.0791
C 2.1505 0.2822 1.5251
C 1.2236 1.2146 1.0003
C 0.3063 0.5109 0.2444
C -0.8585 0.9623 -0.5086
C -1.4959 2.1625 -0.1791
C -2.6020 2.6068 -0.8843
C -3.1230 1.8554 -1.9406
N -4.2079 2.3265 -2.6841
C -2.4926 0.6579 -2.2788
C -1.3768 0.2250 -1.5765
N 0.6717 -0.8095 0.2947
H 1.2186 -3.4152 -0.0153
H 2.4966 -4.3372 0.9353
H 4.3394 -1.6063 1.9840
H 3.2037 -1.9179 3.2879
H 3.9476 -3.2720 2.4242
H 3.0032 0.5023 2.1438
H 1.2403 2.2832 1.1280
H -1.1269 2.7464 0.6529
H -3.0757 3.5407 -0.6097
H -4.7473 1.6034 -3.1303
H -4.8024 2.9662 -2.1839
H -2.8675 0.0722 -3.1082
H -0.8905 -0.6902 -1.8892
H 0.1158 -1.5619 -0.0666